Fish of single atoms of C, C15, computed

Start (Å):
C (4.12, -0.02, 0.06); C (2.79, 0.67, -0.03); C (1.55, 1.26, 0.11); C (0.32, 1.96, -0.05); C (-0.88, 1.32, -0.06); C (-2.11, 0.37, -0.07); C (-3.08, -0.63, 0.04); C (-4.19, -1.49, 0.04); C (-4.18, -0.02, 0.01); C (-4.19, 1.49, -0.01); C (-3.24, 0.64, 0.06); C (-0.93, -1.30, 0.10); C (0.32, -1.94, 0.00); C (1.57, -1.31, -0.01); C (2.75, -0.61, -0.02)

Relaxed: C15
Energy released: 20.8 eV, ±2%


Snake of single atoms of Cl, Cl12

Start (Å):
Cl (-0.06, 0.01, -0.05); Cl (1.16, 1.77, -0.07); Cl (2.82, 2.87, -0.01); Cl (4.37, 1.57, -0.02); Cl (5.64, -0.29, 0.05); Cl (6.80, -2.00, 0.03); Cl (8.67, -2.91, 0.01); Cl (10.19, -1.28, -0.10); Cl (11.20, 0.72, -0.02); Cl (12.59, 2.34, 0.11); Cl (14.48, 2.48, -0.06); Cl (15.81, 0.86, 0.01)

Relaxed: 5 Cl2 and 2 Cl
Energy released: 6.5 eV, ±2%

Heated to 2200 K, 1.5 ps at each temperature: 6 Cl2 (chlorine)


Snake of single atoms of Zn, Zn12

Start (Å):
Zn (0.01, 0.13, -0.02); Zn (1.16, 1.88, -0.03); Zn (3.11, 3.05, -0.03); Zn (4.83, 1.62, 0.03); Zn (6.07, -0.39, -0.02); Zn (7.46, -2.28, -0.01); Zn (9.36, -3.16, 0.08); Zn (10.89, -1.34, -0.04); Zn (12.16, 0.62, -0.06); Zn (13.54, 2.53, -0.08); Zn (15.61, 2.85, 0.04); Zn (17.09, 1.11, 0.02)

Relaxed: 2 Zn2 and 8 Zn
Energy released: 457 kJ/mol, ±2%

Heated to 2200 K, 1.5 ps at each temperature: 12 Zn


Star of single atoms of Be and O, Be14O7

Start (Å):
O (0.05, 5.02, -0.04); Be (-0.34, 3.56, -0.06); O (-0.92, 2.30, 0.00); Be (-1.44, 0.94, 0.01); Be (-1.86, -0.52, -0.03); O (-2.28, -1.89, -0.09); Be (-2.73, -3.33, 0.04); Be (-1.27, -2.91, 0.02); Be (-0.13, -2.02, -0.02); Be (1.08, -1.18, 0.10); Be (2.27, -0.38, -0.09); Be (3.28, 0.51, 0.02); O (4.53, 1.43, -0.04); Be (2.20, 1.57, -0.01); O (0.63, 1.57, 0.02); Be (-2.21, 1.66, 0.03); O (-3.54, 1.59, -0.07); O (-3.35, 0.54, -0.02); Be (1.26, -2.82, -0.09); Be (2.56, -3.81, -0.11); Be (2.23, -1.89, -0.09)

Relaxed: Be14O7
Energy released: 1392 kcal/mol, ±2%


Stick-man of single atoms of Br and K, K6Br12

Start (Å):
Br (1.76, 3.06, -0.06); K (-1.78, 3.07, 0.05); Br (-3.61, -0.12, 0.11); Br (-1.79, -3.10, 0.04); K (1.76, -3.05, -0.05); Br (0.03, -7.14, 0.01); Br (0.01, -10.66, 0.07); Br (0.00, -14.17, 0.04); K (-8.31, -6.34, 0.01); K (-4.81, -6.50, -0.07); Br (5.17, -4.91, 0.02); K (8.22, -3.61, 0.07); Br (-5.95, -23.69, -0.01); Br (-4.24, -20.97, 0.13); K (-2.47, -18.24, -0.02); Br (2.58, -18.26, -0.02); Br (4.14, -20.92, 0.00); Br (5.92, -23.62, -0.02)

Relaxed: K6Br12
Energy released: 372 kcal/mol, ±2%

Heated to 2200 K, 1.5 ps at each temperature: K6Br10 and Br2


Stick-man of single atoms of C, H and S, C12H4S3

Start (Å):
C 1.62 0.06 -0.11
C 0.78 1.38 -0.10
C -0.75 1.39 -0.01
C -1.58 -0.05 -0.03
C -0.86 -1.44 -0.05
C 0.84 -1.35 -0.10
S -0.01 -3.08 0.02
S -0.04 -4.68 0.01
S -0.01 -6.30 -0.01
H -3.71 -2.15 -0.01
H -2.09 -2.57 -0.05
H 2.25 -2.61 0.10
H 3.64 -2.43 0.06
C -2.55 -10.59 0.06
C -1.91 -9.39 -0.03
C -1.16 -8.07 -0.01
C 1.11 -8.10 -0.04
C 1.84 -9.27 -0.05
C 2.71 -10.58 0.06

Relaxed: C6S2, C6S and 2 H2
Energy released: 2825 kJ/mol, ±2%

Relaxed positions (Å):
C 1.84 0.74 -0.12
C 1.08 1.80 0.03
C -0.22 1.76 0.02
C -0.92 0.66 -0.13
C -0.20 -0.46 -0.28
C 1.20 -0.42 -0.27
S 0.54 -2.08 -0.49
S 0.58 -5.61 -0.12
S -0.85 -6.75 -0.66
H -2.23 -3.37 0.18
H -2.56 -3.19 -0.47
H 3.28 -3.71 -0.55
H 3.18 -3.54 0.17
C -2.98 -11.24 -0.36
C -2.14 -10.27 -0.16
C -1.32 -9.31 0.03
C -0.47 -8.28 0.21
C 0.62 -8.40 1.02
C 1.69 -8.16 1.68